Enthalpies of homolysis, computed (isolated molecules, 298.15 K, some bonds left out, from a machine-learned potential, ±0.4 kcal/mol)

NCC1CCCC1Br

bond	radicals formed	enthalpy of homolysis (kcal/mol)
C-Br	NCC1[CH]CCC1 + bromine atom, [Br]	70.6
C-C	[CH2]N + BrC1[CH]CCC1	77.0
C-N	amino radical, [NH2] + [CH2]C1CCCC1Br	86.8
C-H	N[CH]C1CCCC1Br + hydrogen atom, [H]	92.2
C-H	NCC1CC[CH]C1Br + hydrogen atom, [H]	95.3
C-H	NCC1CCC[C]1Br + hydrogen atom, [H]	96.0
C-H	NCC1C[CH]CC1Br + hydrogen atom, [H]	97.0
C-H	NCC1[CH]CCC1Br + hydrogen atom, [H]	97.2
N-H	[NH]CC1CCCC1Br + hydrogen atom, [H]	99.9

OC1C=CC1

bond	radicals formed	enthalpy of homolysis (kcal/mol)
C-O	hydroxyl radical, [OH] + [CH]1C=CC1	87.1
C-H	O[C]1C=CC1 + hydrogen atom, [H]	87.7
C-H	OC1[CH]C=C1 + hydrogen atom, [H]	90.7
O-H	[O]C1C=CC1 + hydrogen atom, [H]	104.6
C-H	OC1C=[C]C1 + hydrogen atom, [H]	111.5
C-H	OC1[C]=CC1 + hydrogen atom, [H]	111.7